# Reaction energies, computed (gas phase, 298.15 K, ±2 kJ/mol)

| reaction | type | heat of reaction (kJ/mol) | ΔG (kJ/mol) |
| --- | --- | --- | --- |
| NC1CCNC1 + chlorine, ClCl = NC1CCNC1Cl + hydrogen chloride, Cl | chlorination of a saturated carbon | -159.9 | -157.5 |
| NC1CCNC1 + chlorine, ClCl = NC1CNC(Cl)C1 + hydrogen chloride, Cl | chlorination of a saturated carbon | -155.2 | -152.5 |